# Effects of one substituent (calculated, isolated molecules, 298.15 K, ±2 kJ/mol)

## Addition of methanol to the carbonyl group with CO

substituent: molecule | product | reaction enthalpy (kJ/mol)
nitro: COOCC(=O)C[N+](=O)[O-] | COOCC(O)(C[N+](=O)[O-])OC | -51.3
acetamido: COOCC(=O)CNC(C)=O | COOCC(O)(CNC(C)=O)OC | -48.2
hydroxy: COOCC(=O)CO | COOCC(O)(CO)OC | -40.1
aminomethyl: COOCC(=O)CCN | COOCC(O)(CCN)OC | -39.8
H: COOCC(C)=O | COOCC(C)(O)OC | -38.9
ethyl: CCCC(=O)COOC | CCCC(O)(COOC)OC | -31.9

## Proton affinity

substituent: molecule | product | proton affinity (kJ/mol)
trifluoromethoxy: Nc1ccc(C(NOC(F)(F)F)C(=O)O)cc1 | Nc1ccc(C([NH2+]OC(F)(F)F)C(=O)O)cc1 | 864.6
chloro: Nc1ccc(C(NCl)C(=O)O)cc1 | Nc1ccc(C([NH2+]Cl)C(=O)O)cc1 | 892.2
chloromethyl: Nc1ccc(C(NCCl)C(=O)O)cc1 | Nc1ccc(C([NH2+]CCl)C(=O)O)cc1 | 918.0
acetamido: CC(=O)NNC(C(=O)O)c1ccc(N)cc1 | CC(=O)N[NH2+]C(C(=O)O)c1ccc(N)cc1 | 936.6
H: Nc1ccc(C(N)C(=O)O)cc1 | Nc1ccc(C([NH3+])C(=O)O)cc1 | 938.6
phenyl: Nc1ccc(C(Nc2ccccc2)C(=O)O)cc1 | Nc1ccc(C([NH2+]c2ccccc2)C(=O)O)cc1 | 947.0
methyl: CNC(C(=O)O)c1ccc(N)cc1 | C[NH2+]C(C(=O)O)c1ccc(N)cc1 | 964.7
cyclopropyl: Nc1ccc(C(NC2CC2)C(=O)O)cc1 | Nc1ccc(C([NH2+]C2CC2)C(=O)O)cc1 | 964.8